**Bond lengths and angles (computed, isolated molecules, atoms numbered as in the SMILES, hydrogens last)**

CC(=O)OC1=C[C@H](CF)C1

{"bond": "C1-C2", "length_angstrom": 1.497}
{"bond": "C2=O3", "length_angstrom": 1.197}
{"bond": "C2-O4", "length_angstrom": 1.367}
{"bond": "O4-C5", "length_angstrom": 1.365}
{"bond": "C5=C6", "length_angstrom": 1.340}
{"bond": "C6-C7", "length_angstrom": 1.522}
{"bond": "C7-C8", "length_angstrom": 1.503}
{"bond": "C8-F9", "length_angstrom": 1.391}
{"bond": "C7-C10", "length_angstrom": 1.564}
{"bond": "C10-C5", "length_angstrom": 1.496}

{"angle": "C1-C2-O3", "value_degrees": 126.6}
{"angle": "C1-C2-O4", "value_degrees": 110.0}
{"angle": "O3-C2-O4", "value_degrees": 123.4}
{"angle": "C2-O4-C5", "value_degrees": 118.5}
{"angle": "O4-C5-C6", "value_degrees": 138.0}
{"angle": "O4-C5-C10", "value_degrees": 125.0}
{"angle": "C6-C5-C10", "value_degrees": 97.0}
{"angle": "C5-C6-C7", "value_degrees": 91.5}
{"angle": "C6-C7-C8", "value_degrees": 114.5}
{"angle": "C6-C7-C10", "value_degrees": 87.1}
{"angle": "C8-C7-C10", "value_degrees": 114.6}
{"angle": "C7-C8-F9", "value_degrees": 110.0}
{"angle": "C7-C10-C5", "value_degrees": 84.3}

C#CC(=N)Cc1ccc(N)cc1

{"bond": "C1#C2", "length_angstrom": 1.207}
{"bond": "C2-C3", "length_angstrom": 1.443}
{"bond": "C3=N4", "length_angstrom": 1.279}
{"bond": "C3-C5", "length_angstrom": 1.506}
{"bond": "C5-C6", "length_angstrom": 1.508}
{"bond": "C6:C7", "length_angstrom": 1.395}
{"bond": "C7:C8", "length_angstrom": 1.387}
{"bond": "C8:C9", "length_angstrom": 1.397}
{"bond": "C9-N10", "length_angstrom": 1.398}
{"bond": "C9:C11", "length_angstrom": 1.395}
{"bond": "C11:C12", "length_angstrom": 1.389}
{"bond": "C12:C6", "length_angstrom": 1.392}

{"angle": "C1-C2-C3", "value_degrees": 179.2}
{"angle": "C2-C3-N4", "value_degrees": 123.3}
{"angle": "C2-C3-C5", "value_degrees": 116.6}
{"angle": "N4-C3-C5", "value_degrees": 120.1}
{"angle": "C3-C5-C6", "value_degrees": 111.2}
{"angle": "C5-C6-C7", "value_degrees": 120.2}
{"angle": "C5-C6-C12", "value_degrees": 121.7}
{"angle": "C7-C6-C12", "value_degrees": 118.1}
{"angle": "C6-C7-C8", "value_degrees": 121.2}
{"angle": "C7-C8-C9", "value_degrees": 120.4}
{"angle": "C8-C9-N10", "value_degrees": 120.5}
{"angle": "C8-C9-C11", "value_degrees": 118.6}
{"angle": "N10-C9-C11", "value_degrees": 120.7}
{"angle": "C9-C11-C12", "value_degrees": 120.4}

FC(F)(F)Oc1cccc(CNc2cc(Br)ccn2)c1

{"bond": "F1-C2", "length_angstrom": 1.332}
{"bond": "C2-F3", "length_angstrom": 1.334}
{"bond": "C2-F4", "length_angstrom": 1.320}
{"bond": "C2-O5", "length_angstrom": 1.345}
{"bond": "O5-C6", "length_angstrom": 1.392}
{"bond": "C6:C7", "length_angstrom": 1.389}
{"bond": "C7:C8", "length_angstrom": 1.385}
{"bond": "C8:C9", "length_angstrom": 1.392}
{"bond": "C9:C10", "length_angstrom": 1.390}
{"bond": "C10-C11", "length_angstrom": 1.510}
{"bond": "C11-N12", "length_angstrom": 1.455}
{"bond": "N12-C13", "length_angstrom": 1.375}
{"bond": "C13:C14", "length_angstrom": 1.410}
{"bond": "C14:C15", "length_angstrom": 1.374}
{"bond": "C15-Br16", "length_angstrom": 1.884}
{"bond": "C15:C17", "length_angstrom": 1.394}
{"bond": "C17:C18", "length_angstrom": 1.382}
{"bond": "C18:N19", "length_angstrom": 1.339}
{"bond": "C10:C20", "length_angstrom": 1.398}
{"bond": "C20:C6", "length_angstrom": 1.384}
{"bond": "N19:C13", "length_angstrom": 1.333}

{"angle": "F1-C2-F3", "value_degrees": 107.3}
{"angle": "F1-C2-F4", "value_degrees": 108.4}
{"angle": "F1-C2-O5", "value_degrees": 112.8}
{"angle": "F3-C2-F4", "value_degrees": 108.1}
{"angle": "F3-C2-O5", "value_degrees": 112.8}
{"angle": "F4-C2-O5", "value_degrees": 107.3}
{"angle": "C2-O5-C6", "value_degrees": 120.4}
{"angle": "O5-C6-C7", "value_degrees": 113.8}
{"angle": "O5-C6-C20", "value_degrees": 124.4}
{"angle": "C7-C6-C20", "value_degrees": 121.7}
{"angle": "C6-C7-C8", "value_degrees": 119.0}
{"angle": "C7-C8-C9", "value_degrees": 120.2}
{"angle": "C8-C9-C10", "value_degrees": 120.3}
{"angle": "C9-C10-C11", "value_degrees": 120.5}

COC(=O)CC(=S)C1CCC1

{"bond": "C1-O2", "length_angstrom": 1.432}
{"bond": "O2-C3", "length_angstrom": 1.340}
{"bond": "C3=O4", "length_angstrom": 1.204}
{"bond": "C3-C5", "length_angstrom": 1.512}
{"bond": "C5-C6", "length_angstrom": 1.513}
{"bond": "C6=S7", "length_angstrom": 1.622}
{"bond": "C6-C8", "length_angstrom": 1.495}
{"bond": "C8-C9", "length_angstrom": 1.564}
{"bond": "C9-C10", "length_angstrom": 1.542}
{"bond": "C10-C11", "length_angstrom": 1.544}
{"bond": "C11-C8", "length_angstrom": 1.538}

{"angle": "C1-O2-C3", "value_degrees": 114.6}
{"angle": "O2-C3-O4", "value_degrees": 123.9}
{"angle": "O2-C3-C5", "value_degrees": 110.7}
{"angle": "O4-C3-C5", "value_degrees": 125.4}
{"angle": "C3-C5-C6", "value_degrees": 111.7}
{"angle": "C5-C6-S7", "value_degrees": 121.4}
{"angle": "C5-C6-C8", "value_degrees": 114.6}
{"angle": "S7-C6-C8", "value_degrees": 124.0}
{"angle": "C6-C8-C9", "value_degrees": 116.9}
{"angle": "C6-C8-C11", "value_degrees": 121.6}
{"angle": "C9-C8-C11", "value_degrees": 87.9}
{"angle": "C8-C9-C10", "value_degrees": 87.7}
{"angle": "C9-C10-C11", "value_degrees": 88.4}
{"angle": "C10-C11-C8", "value_degrees": 88.6}